**Calculated reaction enthalpies from bond strengths (isolated molecules, 298.15 K, bond dissociation enthalpies in kcal/mol, ±0.5 kcal/mol)**

C#CCC1CC=CC(=O)C1 + O → C#CCO + O=C1C=CCCC1; broken C-C in C#CCC1CC=CC(=O)C1 78.0, O-H in O 118.6; formed C-O in C#CCO 80.6, C-H in O=C1C=CCCC1 98.6; ΔH 196.6 - 179.2 = 17.4 kcal/mol